Bond dissociation enthalpy by substituent (computed, isolated molecules, 298.15 K, machine-learned potential, ±2 kJ/mol)

substituent      molecule               product                        bond dissociation enthalpy (kJ/mol)
aminomethyl      CCc1ccnc(CN)n1         CCc1[c]cnc(CN)n1 + [H]         478.3
isopropyl        CCc1ccnc(C(C)C)n1      CCc1[c]cnc(C(C)C)n1 + [H]      477.5
trifluoromethyl  CCc1ccnc(C(F)(F)F)n1   CCc1[c]cnc(C(F)(F)F)n1 + [H]   479.7
benzyl           CCc1ccnc(Cc2ccccc2)n1  CCc1[c]cnc(Cc2ccccc2)n1 + [H]  477.9
methoxycarbonyl  CCc1ccnc(C(=O)OC)n1    CCc1[c]cnc(C(=O)OC)n1 + [H]    478.0

substituent  molecule                        product                                  bond dissociation enthalpy (kJ/mol)
vinyl        C=CCC(=O)C(=O)CC1CCC1           C=CCC(=O)C(=O)[CH]C1CCC1 + [H]           371.7
H            CC(=O)C(=O)CC1CCC1              CC(=O)C(=O)[CH]C1CCC1 + [H]              373.2
silyl        O=C(C[SiH3])C(=O)CC1CCC1        O=C([CH]C1CCC1)C(=O)C[SiH3] + [H]        372.4
amino        NCC(=O)C(=O)CC1CCC1             NCC(=O)C(=O)[CH]C1CCC1 + [H]             372.5
nitro        O=C(CC1CCC1)C(=O)C[N+](=O)[O-]  O=C([CH]C1CCC1)C(=O)C[N+](=O)[O-] + [H]  373.8